# Geometry (computed, isolated molecules, Å, at the energy minimum)

33
C10H15N5O2S
H -0.8892 -2.0057 -2.7303
H 2.0690 -3.0758 1.3234
N -0.0580 0.1507 1.7998
H -0.7790 1.7447 0.0275
C -1.0850 -0.9422 -0.8699
H -1.2741 1.7109 -2.3256
O 1.9434 -2.2432 0.8512
N 0.5780 -0.1091 5.1211
N -1.3216 0.7479 4.1447
O -0.0873 -3.1547 0.6282
H -2.1680 -0.8141 -2.7056
C 0.3418 -0.9585 -0.3219
C 0.6946 0.2585 0.5455
H -1.5959 -0.0477 -0.5190
H 0.7562 2.3644 0.5704
C -1.1371 -0.9956 -2.3945
S -1.6605 0.5628 5.7106
C -0.0803 0.3305 4.0076
H 0.8956 2.9171 -1.6159
C 0.2993 1.6052 -0.0668
N -0.1884 -0.0563 6.1605
N 0.6557 0.3666 2.7954
C 0.7282 1.8436 -1.5187
C -0.2574 1.4443 -2.6303
H 1.6996 1.3764 -1.7066
H 1.0613 -0.9391 -1.1437
H 0.8153 -0.3585 -3.0923
H -0.4980 -0.0260 -4.1752
C -0.2202 -0.0084 -3.1199
H 1.7627 0.2550 0.7680
C 0.6609 -2.2365 0.4269
H -1.6337 -1.7862 -0.4571
H -0.0279 2.0791 -3.4876

Structure: O=C(O)[C@H]1CCCCCC[C@H]1/N=N/c1nnsn1